Bond dissociation enthalpies (calculated, isolated molecules, 298.15 K, some bonds left out, from a machine-learned potential, ±2 kJ/mol)

N#Cc1ccc([SiH2]OCCl)cc1

{"bond": "C-Cl", "radicals_formed": "[CH2]O[SiH2]c1ccc(C#N)cc1 + [Cl] (chlorine atom)", "bond_dissociation_enthalpy_kj_per_mol": 350}
{"bond": "Si-H", "radicals_formed": "N#Cc1ccc([SiH]OCCl)cc1 + [H] (hydrogen atom)", "bond_dissociation_enthalpy_kj_per_mol": 392}
{"bond": "C-H", "radicals_formed": "N#Cc1ccc([SiH2]O[CH]Cl)cc1 + [H] (hydrogen atom)", "bond_dissociation_enthalpy_kj_per_mol": 401}
{"bond": "C-O", "radicals_formed": "N#Cc1ccc([SiH2][O])cc1 + [CH2]Cl", "bond_dissociation_enthalpy_kj_per_mol": 404}
{"bond": "C-Si", "radicals_formed": "N#Cc1cc[c]cc1 + [SiH2]OCCl", "bond_dissociation_enthalpy_kj_per_mol": 429}
{"bond": "C-H", "radicals_formed": "N#Cc1c[c]c([SiH2]OCCl)cc1 + [H] (hydrogen atom)", "bond_dissociation_enthalpy_kj_per_mol": 469}
{"bond": "O-Si", "radicals_formed": "N#Cc1ccc([SiH2])cc1 + [O]CCl", "bond_dissociation_enthalpy_kj_per_mol": 472}
{"bond": "C-H", "radicals_formed": "N#Cc1[c]cc([SiH2]OCCl)cc1 + [H] (hydrogen atom)", "bond_dissociation_enthalpy_kj_per_mol": 478}
{"bond": "C-C", "radicals_formed": "[C]#N + ClCO[SiH2]c1cc[c]cc1", "bond_dissociation_enthalpy_kj_per_mol": 555}

NC(=O)CO[SiH2]C1CC1

{"bond": "C-C", "radicals_formed": "N[C]=O + [CH2]O[SiH2]C1CC1", "bond_dissociation_enthalpy_kj_per_mol": 360}
{"bond": "C-H", "radicals_formed": "NC(=O)[CH]O[SiH2]C1CC1 + [H] (hydrogen atom)", "bond_dissociation_enthalpy_kj_per_mol": 376}
{"bond": "C-O", "radicals_formed": "[CH2]C(N)=O + [O][SiH2]C1CC1", "bond_dissociation_enthalpy_kj_per_mol": 394}
{"bond": "Si-H", "radicals_formed": "NC(=O)CO[SiH]C1CC1 + [H] (hydrogen atom)", "bond_dissociation_enthalpy_kj_per_mol": 395}
{"bond": "C-Si", "radicals_formed": "NC(=O)CO[SiH2] + [CH]1CC1", "bond_dissociation_enthalpy_kj_per_mol": 419}
{"bond": "C-N", "radicals_formed": "[NH2] (amino radical) + O=[C]CO[SiH2]C1CC1", "bond_dissociation_enthalpy_kj_per_mol": 425}
{"bond": "C-H", "radicals_formed": "NC(=O)CO[SiH2][C]1CC1 + [H] (hydrogen atom)", "bond_dissociation_enthalpy_kj_per_mol": 431}
{"bond": "C-H", "radicals_formed": "NC(=O)CO[SiH2]C1[CH]C1 + [H] (hydrogen atom)", "bond_dissociation_enthalpy_kj_per_mol": 453}
{"bond": "N-H", "radicals_formed": "[NH]C(=O)CO[SiH2]C1CC1 + [H] (hydrogen atom)", "bond_dissociation_enthalpy_kj_per_mol": 480}
{"bond": "O-Si", "radicals_formed": "NC(=O)C[O] + [SiH2]C1CC1", "bond_dissociation_enthalpy_kj_per_mol": 485}

NC(=O)CO[SiH2]C=O

{"bond": "C-Si", "radicals_formed": "NC(=O)CO[SiH2] + [CH]=O (formyl radical)", "bond_dissociation_enthalpy_kj_per_mol": 306}
{"bond": "C-H", "radicals_formed": "NC(=O)CO[SiH2][C]=O + [H] (hydrogen atom)", "bond_dissociation_enthalpy_kj_per_mol": 332}
{"bond": "C-H", "radicals_formed": "NC(=O)[CH]O[SiH2]C=O + [H] (hydrogen atom)", "bond_dissociation_enthalpy_kj_per_mol": 362}
{"bond": "C-C", "radicals_formed": "N[C]=O + [CH2]O[SiH2]C=O", "bond_dissociation_enthalpy_kj_per_mol": 365}
{"bond": "C-O", "radicals_formed": "[CH2]C(N)=O + [O][SiH2]C=O", "bond_dissociation_enthalpy_kj_per_mol": 373}
{"bond": "Si-H", "radicals_formed": "NC(=O)CO[SiH]C=O + [H] (hydrogen atom)", "bond_dissociation_enthalpy_kj_per_mol": 378}
{"bond": "C-N", "radicals_formed": "[NH2] (amino radical) + O=[C]CO[SiH2]C=O", "bond_dissociation_enthalpy_kj_per_mol": 424}
{"bond": "O-Si", "radicals_formed": "NC(=O)C[O] + O=C[SiH2]", "bond_dissociation_enthalpy_kj_per_mol": 468}
{"bond": "N-H", "radicals_formed": "[NH]C(=O)CO[SiH2]C=O + [H] (hydrogen atom)", "bond_dissociation_enthalpy_kj_per_mol": 478}

NC(=O)CO[SiH2]OC(F)(F)F

{"bond": "C-C", "radicals_formed": "N[C]=O + [CH2]O[SiH2]OC(F)(F)F", "bond_dissociation_enthalpy_kj_per_mol": 366}
{"bond": "Si-H", "radicals_formed": "NC(=O)CO[SiH]OC(F)(F)F + [H] (hydrogen atom)", "bond_dissociation_enthalpy_kj_per_mol": 399}
{"bond": "C-O", "radicals_formed": "[CH2]C(N)=O + [O][SiH2]OC(F)(F)F", "bond_dissociation_enthalpy_kj_per_mol": 402}
{"bond": "C-N", "radicals_formed": "[NH2] (amino radical) + O=[C]CO[SiH2]OC(F)(F)F", "bond_dissociation_enthalpy_kj_per_mol": 431}
{"bond": "C-O", "radicals_formed": "NC(=O)CO[SiH2][O] + F[C](F)F", "bond_dissociation_enthalpy_kj_per_mol": 483}
{"bond": "N-H", "radicals_formed": "[NH]C(=O)CO[SiH2]OC(F)(F)F + [H] (hydrogen atom)", "bond_dissociation_enthalpy_kj_per_mol": 483}
{"bond": "O-Si", "radicals_formed": "NC(=O)C[O] + FC(F)(F)O[SiH2]", "bond_dissociation_enthalpy_kj_per_mol": 509}
{"bond": "C-F", "radicals_formed": "NC(=O)CO[SiH2]O[C](F)F + [F] (fluorine atom)", "bond_dissociation_enthalpy_kj_per_mol": 536}
{"bond": "O-Si", "radicals_formed": "NC(=O)CO[SiH2] + [O]C(F)(F)F", "bond_dissociation_enthalpy_kj_per_mol": 562}

NC(=O)CO[SiH2][SiH3]

{"bond": "Si-Si", "radicals_formed": "NC(=O)CO[SiH2] + [SiH3]", "bond_dissociation_enthalpy_kj_per_mol": 322}
{"bond": "C-H", "radicals_formed": "NC(=O)[CH]O[SiH2][SiH3] + [H] (hydrogen atom)", "bond_dissociation_enthalpy_kj_per_mol": 358}
{"bond": "C-C", "radicals_formed": "N[C]=O + [CH2]O[SiH2][SiH3]", "bond_dissociation_enthalpy_kj_per_mol": 359}
{"bond": "Si-H", "radicals_formed": "NC(=O)CO[SiH2][SiH2] + [H] (hydrogen atom)", "bond_dissociation_enthalpy_kj_per_mol": 369}
{"bond": "Si-H", "radicals_formed": "NC(=O)CO[SiH][SiH3] + [H] (hydrogen atom)", "bond_dissociation_enthalpy_kj_per_mol": 376}
{"bond": "C-N", "radicals_formed": "[NH2] (amino radical) + O=[C]CO[SiH2][SiH3]", "bond_dissociation_enthalpy_kj_per_mol": 425}
{"bond": "O-Si", "radicals_formed": "NC(=O)C[O] + [SiH2][SiH3]", "bond_dissociation_enthalpy_kj_per_mol": 452}
{"bond": "N-H", "radicals_formed": "[NH]C(=O)CO[SiH2][SiH3] + [H] (hydrogen atom)", "bond_dissociation_enthalpy_kj_per_mol": 478}

NCCO[SiH2]C(F)F

{"bond": "C-C", "radicals_formed": "[CH2]N + [CH2]O[SiH2]C(F)F", "bond_dissociation_enthalpy_kj_per_mol": 349}
{"bond": "C-Si", "radicals_formed": "NCCO[SiH2] + F[CH]F", "bond_dissociation_enthalpy_kj_per_mol": 353}
{"bond": "C-N", "radicals_formed": "[NH2] (amino radical) + [CH2]CO[SiH2]C(F)F", "bond_dissociation_enthalpy_kj_per_mol": 370}
{"bond": "C-H", "radicals_formed": "NCCO[SiH2][C](F)F + [H] (hydrogen atom)", "bond_dissociation_enthalpy_kj_per_mol": 387}
{"bond": "C-H", "radicals_formed": "N[CH]CO[SiH2]C(F)F + [H] (hydrogen atom)", "bond_dissociation_enthalpy_kj_per_mol": 387}
{"bond": "Si-H", "radicals_formed": "NCCO[SiH]C(F)F + [H] (hydrogen atom)", "bond_dissociation_enthalpy_kj_per_mol": 395}
{"bond": "C-H", "radicals_formed": "NC[CH]O[SiH2]C(F)F + [H] (hydrogen atom)", "bond_dissociation_enthalpy_kj_per_mol": 410}
{"bond": "C-O", "radicals_formed": "[CH2]CN + [O][SiH2]C(F)F", "bond_dissociation_enthalpy_kj_per_mol": 420}
{"bond": "N-H", "radicals_formed": "[NH]CCO[SiH2]C(F)F + [H] (hydrogen atom)", "bond_dissociation_enthalpy_kj_per_mol": 420}
{"bond": "C-F", "radicals_formed": "NCCO[SiH2][CH]F + [F] (fluorine atom)", "bond_dissociation_enthalpy_kj_per_mol": 464}
{"bond": "O-Si", "radicals_formed": "NCC[O] + FC(F)[SiH2]", "bond_dissociation_enthalpy_kj_per_mol": 489}

NCCO[SiH2]CC(=O)O

{"bond": "C-C", "radicals_formed": "[CH2]N + [CH2]O[SiH2]CC(=O)O", "bond_dissociation_enthalpy_kj_per_mol": 349}
{"bond": "C-N", "radicals_formed": "[NH2] (amino radical) + [CH2]CO[SiH2]CC(=O)O", "bond_dissociation_enthalpy_kj_per_mol": 370}
{"bond": "C-Si", "radicals_formed": "NCCO[SiH2] + [CH2]C(=O)O", "bond_dissociation_enthalpy_kj_per_mol": 375}
{"bond": "C-H", "radicals_formed": "N[CH]CO[SiH2]CC(=O)O + [H] (hydrogen atom)", "bond_dissociation_enthalpy_kj_per_mol": 386}
{"bond": "C-C", "radicals_formed": "[CH2][SiH2]OCCN + O=[C]O", "bond_dissociation_enthalpy_kj_per_mol": 394}
{"bond": "Si-H", "radicals_formed": "NCCO[SiH]CC(=O)O + [H] (hydrogen atom)", "bond_dissociation_enthalpy_kj_per_mol": 394}
{"bond": "C-H", "radicals_formed": "NC[CH]O[SiH2]CC(=O)O + [H] (hydrogen atom)", "bond_dissociation_enthalpy_kj_per_mol": 401}
{"bond": "C-H", "radicals_formed": "NCCO[SiH2][CH]C(=O)O + [H] (hydrogen atom)", "bond_dissociation_enthalpy_kj_per_mol": 412}
{"bond": "N-H", "radicals_formed": "[NH]CCO[SiH2]CC(=O)O + [H] (hydrogen atom)", "bond_dissociation_enthalpy_kj_per_mol": 422}
{"bond": "C-O", "radicals_formed": "[CH2]CN + [O][SiH2]CC(=O)O", "bond_dissociation_enthalpy_kj_per_mol": 423}
{"bond": "O-H", "radicals_formed": "NCCO[SiH2]CC([O])=O + [H] (hydrogen atom)", "bond_dissociation_enthalpy_kj_per_mol": 451}
{"bond": "C-O", "radicals_formed": "NCCO[SiH2]C[C]=O + [OH] (hydroxyl radical)", "bond_dissociation_enthalpy_kj_per_mol": 461}
{"bond": "O-Si", "radicals_formed": "NCC[O] + O=C(O)C[SiH2]", "bond_dissociation_enthalpy_kj_per_mol": 496}

NCCO[SiH2][N+](=O)[O-]

{"bond": "N-Si", "radicals_formed": "NCCO[SiH2] + O=[N+][O-]", "bond_dissociation_enthalpy_kj_per_mol": 314}
{"bond": "C-C", "radicals_formed": "[CH2]N + [CH2]O[SiH2][N+](=O)[O-]", "bond_dissociation_enthalpy_kj_per_mol": 366}
{"bond": "Si-H", "radicals_formed": "NCCO[SiH][N+](=O)[O-] + [H] (hydrogen atom)", "bond_dissociation_enthalpy_kj_per_mol": 369}
{"bond": "C-N", "radicals_formed": "[NH2] (amino radical) + [CH2]CO[SiH2][N+](=O)[O-]", "bond_dissociation_enthalpy_kj_per_mol": 384}
{"bond": "C-H", "radicals_formed": "N[CH]CO[SiH2][N+](=O)[O-] + [H] (hydrogen atom)", "bond_dissociation_enthalpy_kj_per_mol": 388}
{"bond": "C-H", "radicals_formed": "NC[CH]O[SiH2][N+](=O)[O-] + [H] (hydrogen atom)", "bond_dissociation_enthalpy_kj_per_mol": 401}
{"bond": "N-H", "radicals_formed": "[NH]CCO[SiH2][N+](=O)[O-] + [H] (hydrogen atom)", "bond_dissociation_enthalpy_kj_per_mol": 427}
{"bond": "C-O", "radicals_formed": "[CH2]CN + [O][SiH2][N+](=O)[O-]", "bond_dissociation_enthalpy_kj_per_mol": 443}
{"bond": "O-Si", "radicals_formed": "NCC[O] + O=[N+]([O-])[SiH2]", "bond_dissociation_enthalpy_kj_per_mol": 518}